A distorted molecule: calculated positions (Å), displacements from the relaxed shape (Å), forces (meV/Å, ±9) and work on the way back, half of force times distance (meV); atoms in the order of the SMILES, hydrogens last

**C=Cc1ccc(P(C)(C)=O)cc1**

{"atoms": ["C", "C", "C", "C", "C", "C", "P", "C", "C", "O", "C", "C", "H", "H", "H", "H", "H", "H", "H", "H", "H", "H", "H", "H", "H"],
 "positions": [[2.776, -1.128, 3.382], [2.791, -1.235, 2.05], [1.739, -0.78, 1.132], [1.8, -1.162, -0.209], [0.825, -0.805, -1.239], [-0.243, 0.025, -0.691], [-1.48, 0.491, -1.918], [-3.045, -0.101, -1.254], [-1.593, 2.287, -1.819], [-1.164, -0.022, -3.265], [-0.306, 0.421, 0.65], [0.672, 0.027, 1.547], [1.949, -0.68, 3.915], [3.6, -1.496, 3.974], [3.643, -1.711, 1.577], [2.623, -1.778, -0.545], [0.865, -1.068, -2.152], [-3.221, 0.273, -0.246], [-3.025, -1.187, -1.236], [-3.851, 0.228, -1.909], [-2.409, 2.622, -2.459], [-0.66, 2.715, -2.181], [-1.772, 2.622, -0.799], [-1.117, 1.049, 0.998], [0.613, 0.357, 2.574]],
 "displacements": [[0.0, 0.0, 0.0], [0.0, 0.0, 0.0], [0.0, 0.0, 0.0], [0.0, 0.0, 0.0], [0.005, -0.036, -0.125], [0.0, 0.0, 0.0], [0.0, 0.0, 0.0], [0.0, 0.0, 0.0], [0.0, 0.0, 0.0], [0.0, 0.0, 0.0], [0.0, 0.0, 0.0], [0.0, 0.0, 0.0], [0.0, 0.0, 0.0], [0.0, 0.0, 0.0], [0.0, 0.0, 0.0], [0.0, 0.0, 0.0], [0.0, 0.0, 0.0], [0.0, 0.0, 0.0], [0.0, 0.0, 0.0], [0.0, 0.0, 0.0], [0.0, 0.0, 0.0], [0.0, 0.0, 0.0], [0.0, 0.0, 0.0], [0.0, 0.0, 0.0], [0.0, 0.0, 0.0]],
 "forces": [[-40.0, 32.0, -21.0], [49.0, -45.0, -55.0], [-273.0, 93.0, -317.0], [-908.0, -28.0, -2364.0], [-448.0, 3117.0, 10879.0], [978.0, -1103.0, -1814.0], [-91.0, 132.0, 172.0], [-38.0, 33.0, -27.0], [-44.0, -1.0, -65.0], [18.0, -20.0, -22.0], [344.0, -263.0, -193.0], [-12.0, 8.0, 20.0], [9.0, -7.0, 6.0], [12.0, -6.0, -2.0], [-23.0, 8.0, 6.0], [163.0, -60.0, 175.0], [289.0, -1831.0, -6341.0], [5.0, 2.0, -2.0], [2.0, -34.0, 2.0], [-15.0, -4.0, 1.0], [23.0, 9.0, 13.0], [0.0, -4.0, 5.0], [-4.0, 3.0, 7.0], [3.0, -32.0, -79.0], [0.0, 2.0, 14.0]],
 "work": [[0.0], [0.0], [0.0], [0.0], [737.0], [0.0], [0.0], [0.0], [0.0], [0.0], [0.0], [0.0], [0.0], [0.0], [0.0], [0.0], [0.0], [0.0], [0.0], [0.0], [0.0], [0.0], [0.0], [0.0], [0.0]]}

Sum of the work: 737 meV. Energy above the relaxed shape: 692 meV